A distorted molecule: calculated positions (Å) and forces (eV/Å, ±0.009); atoms in the order of the SMILES, hydrogens last

C/C=C\[C@H]1C[C@@H]1c1ccc([N+](=O)[O-])cc1

Energy above the relaxed shape: 4.546 eV

atom,x (Å),y (Å),z (Å),Fx (eV/Å),Fy (eV/Å),Fz (eV/Å)
C1,3.864,0.626,1.264,-3.579,-6.102,0.566
C2,2.977,-0.191,2.416,2.030,2.909,-0.330
C3,1.808,-0.823,2.240,1.556,0.640,2.459
C4,1.137,-0.860,0.964,-4.300,-3.814,3.696
C5,0.192,-2.253,0.810,1.068,5.296,11.079
C6,-0.377,-0.873,1.037,-0.403,-0.856,-0.879
C7,-1.128,-0.277,-0.106,-0.052,0.437,-0.627
C8,-1.321,1.089,-0.040,-1.729,-1.280,-5.501
C9,-1.910,1.789,-1.202,0.685,4.723,7.182
C10,-2.305,0.987,-2.097,-3.674,-0.551,-5.859
N11,-3.186,1.727,-3.236,3.641,-0.413,1.823
O12,-3.464,1.096,-4.189,-1.600,-2.441,-2.313
O13,-3.190,2.921,-3.203,-0.764,2.035,0.756
C14,-2.141,-0.377,-2.263,-2.381,1.919,-2.009
C15,-1.590,-1.026,-1.281,2.277,1.878,4.303
H16,3.972,1.587,1.488,0.441,3.856,0.906
H17,4.730,0.039,1.359,1.650,-0.138,-0.381
H18,3.394,0.423,0.287,0.400,0.464,0.369
H19,3.464,0.034,3.431,-1.044,-0.950,-1.378
H20,1.425,-1.223,3.250,-0.149,0.286,-2.114
H21,1.593,-0.673,0.105,1.814,1.246,-3.296
H22,0.206,-2.586,-0.047,0.023,-3.868,-8.171
H23,0.251,-2.803,1.807,-0.002,0.098,-2.165
H24,-0.849,-0.694,2.013,0.476,0.015,-0.419
H25,-1.033,1.663,0.705,1.446,2.221,3.692
H26,-2.328,2.969,-1.089,1.591,-3.600,-0.659
H27,-2.729,-0.763,-3.063,0.277,-0.729,-0.667
H28,-1.409,-2.015,-1.296,0.302,-3.277,-0.065